Relaxed molecules, calculated positions (Å). Atoms in the order of the SMILES, hydrogens last

O=C(/C=C\CF)OCC(F)F

18
O=C(/C=C\CF)OCC(F)F
O 0.668 0.201 -0.709
C -0.326 0.213 -0.018
C -0.580 1.138 1.094
C 0.303 2.080 1.436
C 1.624 2.341 0.788
F 2.222 3.411 1.436
O -1.353 -0.645 -0.185
C -1.216 -1.554 -1.273
C -0.303 -2.703 -0.918
F -0.259 -3.536 -1.987
F -0.820 -3.398 0.124
H -1.513 1.027 1.625
H 0.073 2.740 2.264
H 1.516 2.597 -0.264
H 2.288 1.482 0.865
H -2.210 -1.947 -1.465
H -0.825 -1.046 -2.151
H 0.710 -2.403 -0.663

CCCN=C=O

13
CCCN=C=O
C 1.505 0.143 -0.715
C 0.039 0.001 -1.091
C -0.815 -0.493 0.062
N -0.773 0.451 1.163
C -1.237 0.509 2.270
O -1.629 0.685 3.360
H 1.916 -0.813 -0.388
H 1.627 0.855 0.099
H 2.095 0.490 -1.561
H -0.073 -0.708 -1.912
H -0.356 0.957 -1.436
H -1.849 -0.617 -0.259
H -0.448 -1.460 0.408